## Geometry and vibrations, computed (gas phase, Å, at the energy minimum)

### C[C@H]1[C@H](N(C)C)[C@H](C(N)=O)NC[C@@H]1B(O)O, C9H20BN3O3

36
C[C@H]1[C@H](N(C)C)[C@H](C(N)=O)NC[C@@H]1B(O)O
H 1.0412 2.3054 2.5975
O -1.8808 -1.2886 2.4831
H -2.1814 -1.7706 -1.3865
H -0.4443 -1.6746 -1.6181
H 0.6664 -0.2190 2.9284
H 2.2965 -1.5370 -0.6819
C 0.0763 0.9511 1.2254
C 1.0287 2.1035 1.5266
C -1.3517 -1.0838 -1.5456
O -0.6040 -2.6519 1.1160
H 2.0549 1.9008 1.2252
C 0.4728 -0.3937 1.8631
C 1.2881 -0.0438 -2.3605
C 1.1720 0.1258 -0.8491
C 1.7565 -0.9241 1.2268
H 0.1199 -2.5877 0.4807
N 1.5046 -1.1301 -0.1996
H 0.1459 1.6360 -2.7358
H -2.5389 1.2097 0.5576
H -3.3590 -0.1649 -0.1700
O 1.9050 -0.9740 -2.8428
H -2.7400 1.1437 -1.2020
H 2.5980 -0.2386 1.3970
N 0.7785 0.9607 -3.1178
H 0.7081 3.0151 1.0190
H -1.5189 -0.5555 -2.4941
C -0.1353 0.6994 -0.2831
H -0.3245 1.6703 -0.7747
H 1.9339 0.8934 -0.6322
B -0.7309 -1.4513 1.7466
N -1.2918 -0.1876 -0.4023
C -2.5426 0.5428 -0.3007
H 0.8339 0.8580 -4.1148
H -1.8665 -0.4953 3.0163
H 2.0239 -1.8840 1.6686
H -0.8947 1.2406 1.6338

Frequencies (harmonic, cm-1): 60, 71, 81, 106, 152, 161, 172, 191, 208, 210, 234, 237, 250, 278, 290, 331, 348, 356, 367, 396, 422, 456, 479, 481, 501, 518, 559, 577, 604, 638, 688, 724, 750, 802, 830, 851, 909, 932, 946, 968, 1000, 1009, 1028, 1060, 1075, 1080, 1090, 1099, 1109, 1120, 1135, 1138, 1168, 1192, 1217, 1224, 1259, 1267, 1304, 1317, 1322, 1338, 1345, 1372, 1384, 1392, 1400, 1406, 1416, 1424, 1447, 1476, 1478, 1496, 1498, 1501, 1513, 1516, 1526, 1527, 1625, 1762, 2901, 2932, 2942, 2965, 2970, 3008, 3033, 3040, 3081, 3090, 3093, 3102, 3120, 3138, 3157, 3530, 3607, 3737, 3745, 3901
Zero-point energy: 821 kJ/mol
Entropy at 298.15 K (vibrations below 60 cm^-1 counted as 60): 533.9 J/(mol K)
Rotational constants (GHz): 0.740, 0.454, 0.433

### C[C@H]1[C@H](N(C)C)[C@@H](C(N)=O)NC[C@H]1B(O)O, C9H20BN3O3

36
C[C@H]1[C@H](N(C)C)[C@@H](C(N)=O)NC[C@H]1B(O)O
H 1.1325 1.2256 1.3017
H -0.2987 -0.0164 -1.0659
H -3.1725 0.6409 -0.4893
N 0.3776 -1.8769 0.7301
N -1.2471 1.4666 -0.0138
H -0.6618 -0.4607 1.9268
C -2.0211 -1.3919 0.6244
C -0.6362 -0.8252 0.8938
H 1.4191 1.7374 -1.6951
H 0.8776 2.8838 -0.4737
C 2.1472 -0.2906 0.1955
H 0.1157 -2.6708 1.3031
H -2.0868 0.9717 -1.8571
N -2.1124 -2.2090 -0.4522
H 2.5550 2.3018 -0.4772
H 1.6662 -1.0087 2.1791
H -3.0042 -2.6122 -0.6723
H 2.3898 -2.2383 1.1324
C 1.5153 2.0211 -0.6458
H -1.2968 -2.4807 -0.9674
O 3.3109 -0.2904 -2.0761
O 1.6356 -1.9075 -1.7473
H -2.2890 1.3009 1.8470
C 1.1259 0.8662 0.2655
O -2.9793 -1.1077 1.3200
H 1.0277 -2.1802 -1.0352
H 3.3444 -0.7220 -2.9331
C -2.4060 1.3220 -0.8763
H -2.8672 2.3021 -1.0036
H 3.1046 0.1054 0.5453
C -1.6111 1.9667 1.3002
C -0.2978 0.3659 -0.0392
B 2.3644 -0.8567 -1.2753
C 1.7013 -1.3929 1.1510
H -0.7175 2.1298 1.9014
H -2.1052 2.9308 1.1783

Frequencies (harmonic, cm-1): 49, 55, 69, 92, 104, 137, 146, 186, 211, 214, 223, 230, 243, 258, 269, 296, 300, 360, 364, 404, 418, 435, 452, 487, 514, 543, 583, 593, 598, 664, 695, 753, 785, 852, 874, 899, 913, 941, 950, 968, 1021, 1036, 1052, 1064, 1072, 1081, 1090, 1099, 1128, 1134, 1149, 1173, 1184, 1192, 1213, 1234, 1255, 1283, 1304, 1332, 1337, 1343, 1350, 1376, 1388, 1395, 1407, 1417, 1419, 1447, 1462, 1471, 1477, 1488, 1492, 1501, 1509, 1514, 1526, 1540, 1616, 1761, 2972, 2990, 2994, 2996, 3012, 3028, 3037, 3043, 3066, 3073, 3077, 3106, 3110, 3112, 3140, 3501, 3524, 3604, 3744, 3846
Zero-point energy: 822 kJ/mol
Entropy at 298.15 K (vibrations below 60 cm^-1 counted as 60): 546.5 J/(mol K)
Rotational constants (GHz): 0.757, 0.434, 0.352

### C[C@H]1[C@@H](N(C)C)[C@H](C(N)=O)NC[C@H]1B(O)O, C9H20BN3O3

36
C[C@H]1[C@@H](N(C)C)[C@H](C(N)=O)NC[C@H]1B(O)O
H -1.3739 -1.0241 -1.9089
H -1.1502 -3.0492 -0.7540
O -1.2069 -3.8339 1.8126
C 0.2848 -0.0612 -1.2842
H 1.1763 1.0953 -4.2958
H 1.3242 -0.3423 -1.0982
H 2.3456 1.1754 0.2546
H 1.9648 2.2096 -1.1349
C 1.7924 2.0572 -0.0603
H -2.1902 -1.1872 0.4711
H -1.3862 -4.3281 2.6160
C -0.5610 -2.1851 -0.4521
H -0.3453 3.2975 -1.1920
C -0.3968 -0.2429 1.1489
H 2.2141 2.9149 0.4640
C 0.2011 0.7767 -2.5526
H 0.1322 4.0051 0.3661
O -1.7851 -2.0781 3.2342
H 0.8244 -1.1984 2.6633
C 0.9538 -0.5626 1.7862
H -1.8815 -1.1275 3.2973
H 1.6214 -1.0868 1.1019
H -1.3085 0.9580 -0.3597
O -0.7900 1.4303 -2.8205
N -0.4434 -1.2922 -1.6030
C -0.2882 0.6922 -0.0707
H 0.4368 -2.5603 -0.2152
H -0.9716 0.3265 1.8887
H 1.4434 0.3534 2.1100
H 1.9614 -0.0078 -3.2374
N 0.3888 1.9435 0.2972
C -0.3333 3.1402 -0.1071
H -1.3634 3.0806 0.2400
N 1.2872 0.7232 -3.3688
C -1.1829 -1.5145 0.7724
B -1.3945 -2.4974 1.9909

Frequencies (harmonic, cm-1): 10, 27, 66, 77, 112, 118, 146, 174, 212, 218, 240, 247, 258, 267, 302, 309, 325, 338, 377, 388, 403, 446, 477, 489, 507, 532, 556, 567, 608, 617, 656, 669, 761, 808, 838, 846, 901, 904, 945, 977, 1013, 1023, 1039, 1042, 1052, 1069, 1090, 1101, 1122, 1126, 1146, 1155, 1171, 1192, 1203, 1236, 1255, 1269, 1305, 1316, 1316, 1341, 1357, 1365, 1390, 1408, 1410, 1417, 1419, 1436, 1448, 1478, 1492, 1496, 1500, 1505, 1512, 1514, 1522, 1534, 1632, 1766, 2958, 2968, 2990, 2991, 3034, 3040, 3048, 3052, 3070, 3072, 3100, 3107, 3114, 3125, 3130, 3484, 3590, 3724, 3847, 3879
Zero-point energy: 821 kJ/mol
Entropy at 298.15 K (vibrations below 60 cm^-1 counted as 60): 549.5 J/(mol K)
Rotational constants (GHz): 0.877, 0.342, 0.287

### C[C@H]1[C@H](Br)[C@H](C(F)F)[C@@H](OC(F)(F)F)[C@H]1CN[Si](C)(C)C, C12H21BrF5NOSi

42
C[C@H]1[C@H](Br)[C@H](C(F)F)[C@@H](OC(F)(F)F)[C@H]1CN[Si](C)(C)C
H -2.0302 1.6066 -0.5666
F 2.5355 -2.4094 2.5652
H 1.4503 -0.1346 -0.0660
C -1.4768 -1.0470 -1.1874
H -0.9835 -2.6995 1.4093
F 0.8702 -3.7748 2.5235
C 1.2301 -2.4997 2.3815
C -0.6238 -2.2158 -0.6683
H -0.4269 2.8578 -1.9707
H 3.4169 1.0084 -1.6906
H 3.1228 2.5898 -2.4027
H 2.8707 3.9474 0.4247
F -0.3563 -4.5172 -0.3500
C -2.1710 -0.4644 0.0369
H -3.1774 1.3100 0.7454
H -0.8281 -0.3019 -1.6320
C -1.0752 -0.5522 1.1188
H 1.8439 3.1846 1.6340
H -2.9643 -1.1606 0.3256
O 0.9453 -2.0120 1.1669
C -0.4586 -1.9344 0.8398
F 0.6187 -1.8192 3.3623
C 2.6332 1.6991 -2.0066
H -3.5854 0.8519 -0.9077
C 0.1480 3.2859 -1.1488
Si 1.5071 2.1374 -0.5902
H 3.3144 2.3767 1.0947
Br -2.7302 -1.4965 -2.6161
H -0.5443 3.5254 -0.3396
H 0.5489 0.4825 2.0389
H -1.3727 -3.8456 -1.9264
H 0.3549 -2.2114 -1.1471
H 2.0791 1.2315 -2.8212
C -2.7736 0.9086 -0.1843
H 0.5755 4.2290 -1.4944
C 2.4739 2.9888 0.7641
C -0.0454 0.5806 1.1256
H -1.5409 -0.5517 2.1066
F -2.3854 -3.7243 -0.2196
H -0.5888 1.5233 1.2166
N 0.8020 0.6423 -0.0613
C -1.2025 -3.5957 -0.8830

Frequencies (harmonic, cm-1): 19, 26, 33, 41, 47, 66, 94, 96, 112, 122, 135, 140, 145, 161, 165, 183, 192, 202, 204, 209, 233, 240, 268, 289, 299, 305, 328, 336, 390, 410, 450, 507, 508, 529, 605, 620, 633, 639, 648, 673, 682, 691, 699, 714, 735, 752, 762, 780, 803, 843, 861, 864, 890, 897, 904, 926, 950, 1018, 1024, 1042, 1070, 1085, 1112, 1116, 1145, 1156, 1181, 1193, 1201, 1208, 1240, 1267, 1277, 1289, 1291, 1296, 1299, 1302, 1313, 1316, 1339, 1352, 1386, 1398, 1401, 1411, 1418, 1424, 1439, 1442, 1458, 1460, 1461, 1470, 1471, 1478, 1500, 1505, 1521, 3016, 3022, 3025, 3027, 3030, 3043, 3058, 3069, 3091, 3102, 3102, 3105, 3107, 3109, 3113, 3115, 3118, 3130, 3137, 3155, 3544
Zero-point energy: 868 kJ/mol
Entropy at 298.15 K (vibrations below 60 cm^-1 counted as 60): 700.0 J/(mol K)
Rotational constants (GHz): 0.222, 0.199, 0.124

### C[C@H]1[C@H](Br)[C@@H](C(F)F)[C@H](OC(F)(F)F)[C@H]1CN[Si](C)(C)C, C12H21BrF5NOSi

42
C[C@H]1[C@H](Br)[C@@H](C(F)F)[C@H](OC(F)(F)F)[C@H]1CN[Si](C)(C)C
H -1.8146 0.5694 -1.3423
H -0.1767 -1.2011 -1.9073
H 0.7184 1.1022 -0.3097
Si 1.4788 -2.2507 -0.5777
C 2.4754 -2.3819 -2.1441
H -1.1469 0.9037 2.3879
H 0.6820 3.1820 2.7177
C -1.3967 0.5949 -0.3356
C 0.8207 2.5939 1.8118
F 1.3016 1.3698 2.1790
H -4.1999 0.6622 1.8040
F 1.7808 3.1823 1.0564
C 2.4718 -1.4730 0.7944
H -0.7925 3.4188 0.7248
H -3.0420 -0.6619 1.7124
H 2.8046 -1.3975 -2.4785
C -0.8756 -0.8088 -0.0081
C -0.4395 2.4260 1.0061
F 0.2867 3.2536 -3.3223
H 3.3065 -2.1214 1.0669
H -0.4354 -0.8174 0.9942
H 1.8975 -2.8376 -2.9499
C -1.5455 1.6985 1.7605
C -3.4898 0.1577 1.1506
C -2.4381 1.1366 0.6642
H -2.9343 1.9876 0.1877
F -0.1768 1.1633 -3.1034
N 0.1453 -1.2178 -0.9515
H 3.3617 -2.9983 -1.9877
C 0.9344 -3.9494 -0.0154
H -1.7223 -1.5011 0.0179
Br -2.4767 2.8762 2.9947
H 1.7910 -4.5776 0.2358
C 0.3579 2.2311 -2.4877
H 1.8770 -1.3171 1.6959
H 2.8779 -0.5057 0.4968
H 0.3024 -3.8872 0.8728
C -0.2427 1.6111 -0.2823
H 0.3632 -4.4573 -0.7943
O -0.2911 2.5656 -1.3667
F 1.6443 1.9433 -2.2814
H -4.0428 -0.2669 0.3132

Frequencies (harmonic, cm-1): 11, 18, 27, 38, 42, 70, 74, 82, 90, 114, 131, 139, 145, 158, 163, 172, 178, 186, 201, 207, 222, 244, 250, 274, 294, 321, 330, 337, 381, 429, 434, 447, 501, 518, 540, 555, 611, 625, 640, 668, 671, 690, 691, 701, 726, 755, 762, 783, 800, 859, 864, 865, 884, 896, 917, 948, 974, 997, 1057, 1084, 1095, 1101, 1109, 1134, 1149, 1162, 1162, 1184, 1191, 1212, 1219, 1249, 1266, 1283, 1288, 1292, 1298, 1305, 1309, 1322, 1339, 1359, 1375, 1391, 1402, 1405, 1421, 1430, 1445, 1449, 1457, 1457, 1460, 1470, 1471, 1477, 1503, 1508, 1518, 3005, 3021, 3027, 3028, 3030, 3040, 3044, 3082, 3083, 3101, 3106, 3107, 3108, 3109, 3109, 3115, 3116, 3116, 3118, 3122, 3581
Zero-point energy: 865 kJ/mol
Entropy at 298.15 K (vibrations below 60 cm^-1 counted as 60): 710.9 J/(mol K)
Rotational constants (GHz): 0.274, 0.152, 0.129

### C[C@H]1[C@H](Br)[C@@H](C(F)F)[C@@H](OC(F)(F)F)[C@H]1CN[Si](C)(C)C, C12H21BrF5NOSi

42
C[C@H]1[C@H](Br)[C@@H](C(F)F)[C@@H](OC(F)(F)F)[C@H]1CN[Si](C)(C)C
F -0.2610 -3.0294 0.3213
H 3.6697 -0.9361 -2.8537
F -3.9120 -1.1171 2.2118
F -1.6239 -2.9726 1.9722
H -3.7688 0.5712 3.2388
C -3.1201 -0.1615 2.7601
F -2.3704 -0.7573 3.7251
H 3.9641 -0.9363 1.4082
H 4.5886 0.5420 -2.5592
H 5.2485 -0.6277 0.2398
H -3.7365 0.4754 0.2106
Br -3.8273 2.7696 1.0813
H -1.6415 1.2354 2.2685
H 1.4070 -1.5928 -0.2061
H -0.4245 -0.8194 1.6913
C -1.1818 -0.4100 1.0274
N 1.4899 -0.6263 -0.4703
H 2.2492 2.4060 -0.5967
H -0.0088 1.2611 0.5481
H 4.1946 -2.0214 0.0352
C -2.2114 0.4698 1.7357
H -3.3089 1.4144 -2.1414
H 0.5454 0.6875 -1.7924
H -1.6284 2.3818 -0.6137
C 4.2208 -0.9767 0.3493
H 2.9111 0.6380 -3.0818
C 3.0083 1.8270 -0.0656
C 0.2803 -0.0802 -1.0597
H -2.6532 -0.2040 -1.8723
C -2.4060 0.8567 -1.8917
Si 3.0561 0.0595 -0.6678
F -2.3267 -3.5618 0.0200
C 3.6064 0.0770 -2.4544
O -1.8639 -1.4830 0.3322
H -1.6808 1.0261 -2.6861
H 3.9657 2.3255 -0.2268
C -2.9339 1.1194 0.5608
C -0.6274 0.5569 -0.0148
H -0.2647 -0.8498 -1.6079
C -1.8723 1.3224 -0.5422
H 2.7789 1.8718 0.9999
C -1.5301 -2.7314 0.6672

Frequencies (harmonic, cm-1): 16, 23, 29, 44, 45, 56, 73, 82, 103, 118, 120, 138, 154, 159, 162, 174, 178, 183, 202, 209, 219, 231, 259, 278, 281, 298, 326, 348, 389, 432, 442, 459, 494, 527, 545, 554, 592, 617, 629, 665, 671, 690, 702, 713, 746, 759, 762, 789, 813, 832, 858, 864, 887, 897, 903, 920, 977, 1010, 1020, 1043, 1092, 1100, 1112, 1139, 1150, 1157, 1169, 1172, 1189, 1214, 1240, 1250, 1276, 1281, 1287, 1290, 1296, 1307, 1318, 1320, 1334, 1373, 1383, 1391, 1404, 1415, 1423, 1428, 1433, 1437, 1458, 1459, 1461, 1470, 1470, 1477, 1499, 1510, 1514, 3021, 3021, 3023, 3029, 3037, 3040, 3059, 3073, 3082, 3098, 3100, 3102, 3108, 3110, 3111, 3114, 3116, 3118, 3127, 3128, 3631
Zero-point energy: 865 kJ/mol
Entropy at 298.15 K (vibrations below 60 cm^-1 counted as 60): 712.3 J/(mol K)
Rotational constants (GHz): 0.271, 0.146, 0.114